**Electron affinities of radicals (computed, isolated molecules, 298.15 K, machine-learned potential, ±0.5 kcal/mol)**

{"radical": "[NH]c1ccc(CO)nc1", "anion": "[NH-]c1ccc(CO)nc1", "electron_affinity_kcal_per_mol": 46.8}
{"radical": "Nc1ccc(C[O])nc1", "anion": "Nc1ccc(C[O-])nc1", "electron_affinity_kcal_per_mol": 47.3}
{"radical": "[C]#CCC(=O)CC1CO1", "anion": "[C-]#CCC(=O)CC1CO1", "electron_affinity_kcal_per_mol": 80.5}
{"radical": "C#C[CH]C(=O)CC1CO1", "anion": "C#C[CH-]C(=O)CC1CO1", "electron_affinity_kcal_per_mol": 54.3}
{"radical": "C#CCC(=O)[CH]C1CO1", "anion": "C#CCC(=O)[CH-]C1CO1", "electron_affinity_kcal_per_mol": 51.6}
{"radical": "CC(C)(C)[CH]C(=O)CO", "anion": "CC(C)(C)[CH-]C(=O)CO", "electron_affinity_kcal_per_mol": 50.7}
{"radical": "CC(C)(C)CC(=O)[CH]O", "anion": "CC(C)(C)CC(=O)[CH-]O", "electron_affinity_kcal_per_mol": 35.2}
{"radical": "CC(C)(C)CC(=O)C[O]", "anion": "CC(C)(C)CC(=O)C[O-]", "electron_affinity_kcal_per_mol": 54.9}
{"radical": "[C]#CCCOC(=O)C=C", "anion": "[C-]#CCCOC(=O)C=C", "electron_affinity_kcal_per_mol": 71.7}
{"radical": "C[N]C(=O)OCC(C)C", "anion": "C[N-]C(=O)OCC(C)C", "electron_affinity_kcal_per_mol": 60.1}